# Tautomers (calculated, isolated molecules, 298.15 K, from a machine-learned potential, ±1.9 kJ/mol)

tautomer A	tautomer B	ΔH (A to B) (kJ/mol)	ΔG (A to B) (kJ/mol)
CC(=O)Nc1cc(N)n[nH]1	C=C(O)NC1=NNC(=N)C1	149	151
CC(=O)Nc1cc(N)n[nH]1	CC(=O)NC1=NNC(=N)C1	53	52
CC(=O)Nc1cc(N)n[nH]1	CC(O)=NC1=NN=C(N)C1	62	66
CC(=O)Nc1cc(N)n[nH]1	C=C(O)Nc1cc(N)[nH]n1	105	105
CC(=O)Nc1cc(O)n[nH]1	CC(=O)NC1=NNC(=O)C1	-3	-6
CC(=O)Nc1cc(O)n[nH]1	C=C(O)Nc1cc(O)n[nH]1	113	113
CC(=O)Nc1cc(O)n[nH]1	CC(O)=Nc1cc(O)n[nH]1	45	47
CC(=O)Nc1cc(O)n[nH]1	CC(=O)Nc1cc(=O)[nH][nH]1	23	24
CC(=O)Nc1cc(OC(F)(F)F)[nH]n1	C=C(O)Nc1cc(OC(F)(F)F)[nH]n1	102	104
CC(=O)Nc1cc(OC(F)(F)F)[nH]n1	CC(O)=Nc1cc(OC(F)(F)F)[nH]n1	27	31
CC(=O)Nc1cc(OC(F)(F)F)[nH]n1	CC(=O)NC1=NN=C(OC(F)(F)F)C1	46	47
CC(=O)Nc1cc(OC(F)(F)F)[nH]n1	C=C(O)N=C1CC(OC(F)(F)F)=NN1	140	143